**Geometry, computed (isolated molecules, Å, at the energy minimum)**

13
C5H4N4
H 0.4970 -1.5441 1.7991
C 1.3043 1.0062 2.2488
C 0.2821 -0.8538 0.9937
C -0.5898 -0.4735 -1.0576
C 0.3144 1.3031 0.0095
C 0.6423 0.4907 1.0960
N -0.3309 -1.3474 -0.0688
H -1.5056 -0.3269 -2.8599
N -0.2979 0.8391 -1.0667
N 1.8429 1.4244 3.1854
N -1.1869 -0.9675 -2.1595
H -1.5282 -1.9085 -2.1383
H 0.5563 2.3581 0.0183

Structure: N#Cc1cnc(N)nc1

24
C8H13ClN2
C -1.0721 -0.0288 0.9023
H 1.8287 1.9349 0.0930
H 1.1559 0.0519 -3.0779
N 0.7823 -1.1614 0.7878
C 0.8052 -0.4627 -2.1828
C -0.4015 1.6017 -1.4770
H 2.7021 0.4931 -0.4287
H 1.6774 -1.5334 0.5312
N 0.1500 -1.6821 1.8550
H -1.3612 1.1488 -1.7241
Cl -3.5159 -1.8665 2.3716
C -0.9818 -0.9922 1.9302
C 0.0907 -0.1669 0.1756
C -1.9432 -1.2898 3.0193
H -1.8816 0.6527 0.7130
H -2.1738 -0.4106 3.6125
H -0.5597 2.3376 -0.6892
C 0.6089 0.5434 -1.0443
H -1.5487 -2.0748 3.6549
H -0.1314 -0.9674 -2.4175
C 1.9443 1.2208 -0.7215
H -0.0324 2.1221 -2.3607
H 1.5433 -1.2226 -1.9235
H 2.3144 1.7522 -1.5990

Structure: CC(C)(C)c1cc(CCl)n[nH]1